Computed reaction energies (isolated molecules, 298.15 K, from a machine-learned potential, ±0.9 kcal/mol):

| reaction | type | reaction enthalpy (kcal/mol) | Gibbs energy of reaction (kcal/mol) |
| --- | --- | --- | --- |
| CSc1cccc(C(=O)OCNC(C)=O)c1 + ClCl (chlorine) -> CSc1ccc(Cl)c(C(=O)OCNC(C)=O)c1 + Cl (hydrogen chloride) | chlorination of the aromatic ring | -24.2 | -23.5 |
| CSc1cccc(C(=O)OCNC(C)=O)c1 + ClCl (chlorine) -> CC(=O)NCOC(=O)c1cccc(SCCl)c1 + Cl (hydrogen chloride) | chlorination of a saturated carbon | -25.8 | -25.1 |
| CSc1cccc(C(=O)OCNC(C)=O)c1 + O (water) -> CC(=O)NCO + CSc1cccc(C(=O)O)c1 | hydrolysis of the C(=O)-O bond | 3.0 | 0.9 |
| CSc1cccc(C(=O)OCNC(C)=O)c1 + O[N+](=O)[O-] (nitric acid) -> CSc1cccc(C(=O)OCNC(C)=O)c1[N+](=O)[O-] + O (water) | nitration of the aromatic ring with nitric acid | -20.5 | -18.9 |
| CSc1cccc(C(=O)OCNC(C)=O)c1 + OO (hydrogen peroxide) -> CC(=O)NCOC(=O)c1cccc(S(C)=O)c1 + O (water) | oxidation of the sulfur atom with hydrogen peroxide | -50.0 | -48.5 |
| CSc1cccc(C(=O)OCNC(C)=O)c1 + ClCl (chlorine) -> CSc1cc(C(=O)OCNC(C)=O)ccc1Cl + Cl (hydrogen chloride) | chlorination of the aromatic ring | -26.9 | -26.4 |
| CSc1cccc(C(=O)OCNC(C)=O)c1 + ClCl (chlorine) -> CSc1cccc(C(=O)OCNC(=O)CCl)c1 + Cl (hydrogen chloride) | chlorination of a saturated carbon | -25.6 | -24.1 |
| CSc1cccc(C(=O)OCNC(C)=O)c1 + O[N+](=O)[O-] (nitric acid) -> CSc1ccc([N+](=O)[O-])c(C(=O)OCNC(C)=O)c1 + O (water) | nitration of the aromatic ring with nitric acid | -24.4 | -22.3 |
| CSc1cccc(C(=O)OCO)c1 + O[N+](=O)[O-] (nitric acid) -> CSc1cc(C(=O)OCO)ccc1[N+](=O)[O-] + O (water) | nitration of the aromatic ring with nitric acid | -23.4 | -22.1 |
| CSc1cccc(C(=O)OCO)c1 -> CSc1cccc(C(=O)OC=O)c1 + [H][H] (hydrogen) | loss of hydrogen from the alcohol | 14.7 | 5.2 |
| CSc1cccc(C(=O)OCO)c1 + ClCl (chlorine) -> CSc1ccc(Cl)c(C(=O)OCO)c1 + Cl (hydrogen chloride) | chlorination of the aromatic ring | -23.6 | -23.0 |
| CSc1cccc(C(=O)OCO)c1 + ClCl (chlorine) -> CSc1cc(C(=O)OCO)ccc1Cl + Cl (hydrogen chloride) | chlorination of the aromatic ring | -27.0 | -26.5 |
| CSc1cccc(C(=O)OCO)c1 + O[N+](=O)[O-] (nitric acid) -> CSc1cc(C(=O)OCO)cc([N+](=O)[O-])c1 + O (water) | nitration of the aromatic ring with nitric acid | -29.0 | -27.5 |
| CSc1cccc(C(=O)OCO)c1 + O (water) -> CSc1cccc(C(=O)O)c1 + OCO | hydrolysis of the C(=O)-O bond | 3.6 | 2.1 |
| CSc1cccc(C(=O)OCO)c1 + OO (hydrogen peroxide) -> CS(=O)c1cccc(C(=O)OCO)c1 + O (water) | oxidation of the sulfur atom with hydrogen peroxide | -50.0 | -48.5 |
| CSc1cccc(C(=O)OCO)c1 + C (methane) -> CSc1cccc(C)c1 + O=COCO | exchange of groups with methane | 11.6 | 8.3 |
| CSc1cccc(C(=O)OCOC(C)=O)c1 + OO (hydrogen peroxide) -> CC(=O)OCOC(=O)c1cccc(S(C)=O)c1 + O (water) | oxidation of the sulfur atom with hydrogen peroxide | -50.0 | -48.5 |
| CSc1cccc(C(=O)OCOC(C)=O)c1 + C (methane) -> CC(=O)OCOC=O + CSc1cccc(C)c1 | exchange of groups with methane | 11.9 | 7.7 |
| CSc1cccc(C(=O)OCOC(C)=O)c1 + ClCl (chlorine) -> CSc1cccc(C(=O)OC(Cl)OC(C)=O)c1 + Cl (hydrogen chloride) | chlorination of a saturated carbon | -27.7 | -27.0 |
| CSc1cccc(C(=O)OCOC(C)=O)c1 + O[N+](=O)[O-] (nitric acid) -> CSc1cc(C(=O)OCOC(C)=O)ccc1[N+](=O)[O-] + O (water) | nitration of the aromatic ring with nitric acid | -23.3 | -22.0 |
| CSc1cccc(C(=O)OCOC(C)=O)c1 + ClCl (chlorine) -> CSc1cccc(C(=O)OCOC(=O)CCl)c1 + Cl (hydrogen chloride) | chlorination of a saturated carbon | -21.5 | -20.5 |
| CSc1cccc(C(=O)OCOC(C)=O)c1 + O[N+](=O)[O-] (nitric acid) -> CSc1cc(C(=O)OCOC(C)=O)cc([N+](=O)[O-])c1 + O (water) | nitration of the aromatic ring with nitric acid | -28.8 | -27.2 |
| CSc1cccc(C(=O)OCOC(C)=O)c1 + ClCl (chlorine) -> CSc1ccc(Cl)c(C(=O)OCOC(C)=O)c1 + Cl (hydrogen chloride) | chlorination of the aromatic ring | -24.2 | -23.5 |
| CSc1cccc(C(=O)OCOC(C)=O)c1 + C (methane) -> CC (ethane) + CSc1cccc(C(=O)OCOC=O)c1 | exchange of groups with methane | 10.6 | 10.0 |
| CSc1cccc(C(=O)OC[N+](=O)[O-])c1 + O[N+](=O)[O-] (nitric acid) -> CSc1cccc(C(=O)OC[N+](=O)[O-])c1[N+](=O)[O-] + O (water) | nitration of the aromatic ring with nitric acid | -20.1 | -18.5 |
| CSc1cccc(C(=O)OC[N+](=O)[O-])c1 + OO (hydrogen peroxide) -> CS(=O)c1cccc(C(=O)OC[N+](=O)[O-])c1 + O (water) | oxidation of the sulfur atom with hydrogen peroxide | -49.6 | -48.2 |
| CSc1cccc(C(=O)OC[N+](=O)[O-])c1 + 3 [H][H] (hydrogen) -> CSc1cccc(C(=O)OCN)c1 + 2 O (water) | reduction of the nitro group with hydrogen | -110.8 | -108.1 |
| CSc1cccc(C(=O)OC[N+](=O)[O-])c1 + ClCl (chlorine) -> O=C(OC[N+](=O)[O-])c1cccc(SCCl)c1 + Cl (hydrogen chloride) | chlorination of a saturated carbon | -25.6 | -24.8 |
| CSc1cccc(C(=O)OC[N+](=O)[O-])c1 + ClCl (chlorine) -> CSc1ccc(Cl)c(C(=O)OC[N+](=O)[O-])c1 + Cl (hydrogen chloride) | chlorination of the aromatic ring | -23.7 | -23.1 |
| CSc1cccc(C(=O)OC[N+](=O)[O-])c1 + O (water) -> CSc1cccc(C(=O)O)c1 + O=[N+]([O-])CO | hydrolysis of the C(=O)-O bond | -0.1 | -2.3 |
| CSc1cccc(C(=O)OC[N+](=O)[O-])c1 + ClCl (chlorine) -> CSc1cccc(C(=O)OC(Cl)[N+](=O)[O-])c1 + Cl (hydrogen chloride) | chlorination of a saturated carbon | -23.2 | -22.6 |
| CSc1cccc(C(=O)OC[N+](=O)[O-])c1 + ClCl (chlorine) -> CSc1cc(Cl)cc(C(=O)OC[N+](=O)[O-])c1 + Cl (hydrogen chloride) | chlorination of the aromatic ring | -28.4 | -27.8 |